Bonds broken and formed, calculated (gas phase, 298.15 K, bond dissociation enthalpies in kJ/mol, machine-learned potential, ±2 kJ/mol):

Fc1cccc(Br)c1 + ClCl (chlorine) → Fc1ccc(Cl)c(Br)c1 + Cl (hydrogen chloride): ΔH -111 kJ/mol
  broken: C-H in Fc1cccc(Br)c1 481, Cl-Cl in ClCl (chlorine) 242
  formed: C-Cl in Fc1ccc(Cl)c(Br)c1 403, H-Cl in Cl (hydrogen chloride) 431

NCNS(=O)(=O)CS + O (water) → O=S(=O)(O)CS + NCN: ΔH 18 kJ/mol
  broken: S-N in NCNS(=O)(=O)CS 320, O-H in O (water) 496
  formed: S-O in O=S(=O)(O)CS 380, N-H in NCN 418

C=CC(O)CCO + C (methane) → CC=CC(O)CCO + [H][H] (hydrogen): ΔH 41 kJ/mol
  broken: C-H in C=CC(O)CCO 469, C-H in C (methane) 438
  formed: C-C in CC=CC(O)CCO 431, H-H in [H][H] (hydrogen) 435

CSC(=O)CS + N (ammonia) → CSC(=O)CN + S (hydrogen sulfide): ΔH 16 kJ/mol
  broken: C-S in CSC(=O)CS 286, N-H in N (ammonia) 449
  formed: C-N in CSC(=O)CN 339, S-H in S (hydrogen sulfide) 380

C#CC(C)CCN + N (ammonia) → NCCN + C#CCC (ethylacetylene): ΔH 42 kJ/mol
  broken: C-C in C#CC(C)CCN 327, N-H in N (ammonia) 449
  formed: C-N in NCCN 363, C-H in C#CCC (ethylacetylene) 371

NC=COCCCO + O (water) → OCCCOO + C=CN: ΔH 253 kJ/mol
  broken: O-C in NC=COCCCO 419, O-H in O (water) 496
  formed: O-O in OCCCOO 190, C-H in C=CN 472